**Isomers of C20H33NO2 (calculated, gas phase, 298.15 K, ±0.014 eV)**

isomer	ΔH relative to the lowest isomer listed (eV)
C[C@@H](NC(=O)[C@@H]1CC[C@@H]2C[C@H]3CCC[C@H]3[C@H]2C1)OC1CCCC1	0.000
C[C@@H](NC(=O)[C@H]1CC[C@@H]2C[C@@H]3CCC[C@H]3[C@@H]2C1)OC1CCCC1	0.394
C[C@@H](NC(=O)[C@@H]1CC[C@@H]2C[C@H]3CCC[C@@H]3[C@@H]2C1)OC1CCCC1	0.427
C[C@@H](NC(=O)[C@@H]1CC[C@@H]2C[C@H]3CCC[C@H]3[C@@H]2C1)OC1CCCC1	0.122